Bonds broken and formed (computed, gas phase, 298.15 K, bond dissociation enthalpies in kcal/mol, ±0.4 kcal/mol)

C=CC1CCCC1C + ammonia (N) -> C=CC1CCCC1N + methane (C): ΔH 5.1 kcal/mol
  broken: C-C in C=CC1CCCC1C 87.2, N-H in ammonia (N) 107.2
  formed: C-N in C=CC1CCCC1N 84.6, C-H in methane (C) 104.7

OCC(S)Br + hydrogen chloride (Cl) -> SC(Br)CCl + water (O): ΔH -2.8 kcal/mol
  broken: C-O in OCC(S)Br 94.4, Cl-H in hydrogen chloride (Cl) 103.0
  formed: C-Cl in SC(Br)CCl 81.6, O-H in water (O) 118.6